# Vibrations, calculated (gas phase, harmonic)

## CC(=O)OCNC(=O)c1cccc(C(=O)O)c1, C11H11NO5

Harmonic vibrations (cm^-1): 20, 32, 45, 53, 67, 76, 113, 128, 157, 184, 225, 249, 318, 350, 360, 407, 420, 440, 470, 526, 556, 579, 601, 620, 642, 676, 691, 708, 747, 777, 796, 846, 860, 896, 938, 976, 991, 1017, 1018, 1049, 1060, 1076, 1097, 1122, 1146, 1181, 1183, 1216, 1275, 1311, 1324, 1345, 1350, 1396, 1409, 1446, 1459, 1480, 1485, 1487, 1518, 1549, 1638, 1652, 1749, 1788, 1802, 3068, 3113, 3144, 3184, 3197, 3198, 3211, 3212, 3218, 3644, 3780
Zero-point energy: 134.6 kcal/mol
Entropy at 298.15 K (vibrations below 60 cm^-1 counted as 60): 543.3 J/(mol K)
Rotational constants (GHz): 0.775, 0.230, 0.198

## CC(C)COC(=O)OCOc1ccccc1, C12H16O4

Harmonic vibrations (cm^-1): 18, 26, 46, 54, 73, 101, 114, 170, 197, 222, 241, 254, 272, 306, 338, 398, 419, 430, 438, 511, 529, 568, 618, 653, 703, 728, 767, 797, 808, 838, 849, 908, 921, 936, 963, 969, 980, 996, 999, 1011, 1017, 1046, 1101, 1111, 1134, 1168, 1171, 1192, 1198, 1199, 1216, 1255, 1288, 1312, 1322, 1339, 1358, 1362, 1383, 1410, 1420, 1434, 1458, 1492, 1496, 1499, 1511, 1512, 1516, 1523, 1536, 1640, 1653, 1816, 3032, 3032, 3039, 3054, 3091, 3103, 3105, 3112, 3119, 3131, 3177, 3186, 3194, 3207, 3214, 3222
Zero-point energy: 167.6 kcal/mol
Entropy at 298.15 K (vibrations below 60 cm^-1 counted as 60): 534.5 J/(mol K)
Rotational constants (GHz): 0.989, 0.223, 0.200

## CC(=O)COC(=O)[C@H](O)C(C)C, C8H14O4

Harmonic vibrations (cm^-1): 27, 42, 72, 83, 95, 111, 157, 216, 233, 241, 277, 285, 309, 347, 364, 380, 406, 454, 475, 610, 635, 675, 762, 831, 852, 874, 930, 942, 970, 981, 990, 1056, 1089, 1107, 1143, 1174, 1207, 1214, 1250, 1300, 1314, 1322, 1358, 1380, 1392, 1408, 1410, 1426, 1452, 1469, 1476, 1487, 1496, 1503, 1516, 1521, 1785, 1804, 3036, 3039, 3043, 3046, 3051, 3068, 3111, 3116, 3117, 3124, 3127, 3128, 3169, 3765
Zero-point energy: 136.7 kcal/mol
Entropy at 298.15 K (vibrations below 60 cm^-1 counted as 60): 491.8 J/(mol K)
Rotational constants (GHz): 1.779, 0.538, 0.489